Calculated conformers (gas phase, atoms numbered as in the SMILES, hydrogens last, machine-learned potential, ±0.4 kJ/mol)

CO[C@H]1CN[C@@H]2CCNCC[C@@H]21:

conformer: shape; relative energy (kJ/mol)
1: C1-O2-C3-C4 71°; 0.0
2: C1-O2-C3-C4 71°; 0.1
3: C1-O2-C3-C4 172°; 1.0
4: C1-O2-C3-C4 169°; 3.1
5: C1-O2-C3-C4 71°; 6.9

C#CCC(O)(O)CCCl:

conformer: shape | relative energy (kJ/mol)
1: C2-C3-C4-O5 55°; C3-C4-O5-H13 -56°; C3-C4-O6-H14 -172°; C3-C4-C7-C8 -167°; C4-C7-C8-Cl9 -69° | 0.0
2: C2-C3-C4-O5 176°; C3-C4-O5-H13 169°; C3-C4-O6-H14 63°; C3-C4-C7-C8 168°; C4-C7-C8-Cl9 68° | 0.9
3: C2-C3-C4-O5 62°; C3-C4-O5-H13 -51°; C3-C4-O6-H14 51°; C3-C4-C7-C8 -180°; C4-C7-C8-Cl9 -180° | 1.3
4: C2-C3-C4-O5 -68°; C3-C4-O5-H13 165°; C3-C4-O6-H14 73°; C3-C4-C7-C8 168°; C4-C7-C8-Cl9 70° | 2.9
5: C2-C3-C4-O5 60°; C3-C4-O5-H13 -48°; C3-C4-O6-H14 48°; C3-C4-C7-C8 67°; C4-C7-C8-Cl9 -82° | 4.2

O=C(NCCl)NCCc1ccccc1:

1: O1-C2-N3-C4 19°; C2-N3-C4-Cl5 83°; O1-C2-N6-C7 -13°; C2-N6-C7-C8 -69°; N6-C7-C8-C9 -55° | 0.0
2: O1-C2-N3-C4 -177°; C2-N3-C4-Cl5 -75°; O1-C2-N6-C7 -5°; C2-N6-C7-C8 -77°; N6-C7-C8-C9 -61° | 2.6
3: O1-C2-N3-C4 178°; C2-N3-C4-Cl5 73°; O1-C2-N6-C7 6°; C2-N6-C7-C8 76°; N6-C7-C8-C9 -178° | 7.5
4: O1-C2-N3-C4 10°; C2-N3-C4-Cl5 99°; O1-C2-N6-C7 -154°; C2-N6-C7-C8 -108°; N6-C7-C8-C9 65° | 9.2
5: O1-C2-N3-C4 -174°; C2-N3-C4-Cl5 -74°; O1-C2-N6-C7 -1°; C2-N6-C7-C8 178°; N6-C7-C8-C9 -57° | 10.8

NC[C@H](N)C(=O)O:

1: H8-N1-C2-C3 80°; N1-C2-C3-N4 57°; C2-C3-N4-H13 87°; C2-C3-C5-O6 -36°; C3-C5-O7-H15 -6°; hydrogen bond O7-H···N4 1.90 Å | 0.0
2: H8-N1-C2-C3 -76°; N1-C2-C3-N4 -58°; C2-C3-N4-H13 152°; C2-C3-C5-O6 -74°; C3-C5-O7-H15 3°; hydrogen bond O7-H···N4 1.91 Å | 4.9
3: H8-N1-C2-C3 58°; N1-C2-C3-N4 -63°; C2-C3-N4-H13 160°; C2-C3-C5-O6 109°; C3-C5-O7-H15 178° | 10.2
4: H8-N1-C2-C3 164°; N1-C2-C3-N4 58°; C2-C3-N4-H13 164°; C2-C3-C5-O6 -139°; C3-C5-O7-H15 -7°; hydrogen bond O7-H···N1 1.81 Å | 10.2
5: H8-N1-C2-C3 -54°; N1-C2-C3-N4 -170°; C2-C3-N4-H13 81°; C2-C3-C5-O6 -34°; C3-C5-O7-H15 -5°; hydrogen bond N1-H···O6 2.23 Å; hydrogen bond O7-H···N4 1.91 Å | 14.4

C#C/C=C\C(=O)O:

1: C3-C4-C5-O6 0°; C4-C5-O7-H11 -180° | 0.0
2: C3-C4-C5-O6 180°; C4-C5-O7-H11 -180° | 2.3
3: C3-C4-C5-O6 180°; C4-C5-O7-H11 0° | 6.4

CC(=O)Oc1ccc(C2CC2)s1:

1: C1-C2-O4-C5 179°; C2-O4-C5-C6 -7°; C7-C8-C9-C10 -102° | 0.0
2: C1-C2-O4-C5 -180°; C2-O4-C5-C6 1°; C7-C8-C9-C10 35° | 3.1
3: C1-C2-O4-C5 -1°; C2-O4-C5-C6 -91°; C7-C8-C9-C10 -33° | 12.3
4: C1-C2-O4-C5 1°; C2-O4-C5-C6 -90°; C7-C8-C9-C10 31° | 12.6
5: C1-C2-O4-C5 -2°; C2-O4-C5-C6 93°; C7-C8-C9-C10 20° | 15.1